Geometry, calculated (gas phase, Å, at the energy minimum):

**O=C[C@@H](/C=C\c1ccco1)C1CC1, C11H12O2**

25
O=C[C@@H](/C=C\c1ccco1)C1CC1 C11H12O2
O -0.681 0.428 -2.543
C -0.072 -0.848 -0.590
H 0.064 -3.018 -0.925
H -1.416 -1.907 0.808
C -0.402 3.592 0.738
H 2.369 -1.163 -1.814
C 2.011 -2.122 -1.470
C 1.948 -2.353 0.016
C -1.028 1.493 1.199
C -1.023 -0.926 0.572
O -1.236 2.256 2.318
H 2.161 -3.345 0.384
H 2.261 -1.548 0.665
H 2.268 -2.958 -2.102
C 0.686 -2.145 -0.766
H -0.043 4.472 0.237
C -0.522 2.275 0.198
C -1.408 0.105 1.340
C -0.846 3.518 2.017
H -0.945 4.241 2.805
H -1.574 -1.330 -2.153
H -2.061 -0.095 2.180
C -0.838 -0.558 -1.862
H 0.634 -0.029 -0.443
H -0.307 1.965 -0.809

Rotational constants (GHz): 1.455, 0.449, 0.412

**NN[C@@H]1CCC[C@@H]2C[C@@H](NC(=O)Nc3cccc(C(=O)O)c3)[C@H]21, C16H22N4O3**

45
NN[C@@H]1CCC[C@@H]2C[C@@H](NC(=O)Nc3cccc(C(=O)O)c3)[C@H]21 C16H22N4O3
N 0.815 2.196 0.997
C 1.210 -3.428 -1.496
H -3.997 2.101 -1.555
H -0.455 -4.184 0.430
H 0.565 2.906 1.677
C -1.795 -0.099 1.393
O -2.166 -2.852 1.390
H -1.774 -0.194 2.480
H -3.686 2.873 0.000
O 4.014 -0.287 1.246
H 0.452 -4.082 -1.906
C 1.030 -2.897 -0.216
C 2.004 -2.055 0.311
C -3.211 -0.032 0.747
N -0.905 -1.058 0.770
H 0.825 0.943 2.600
H -2.162 0.460 -1.049
C 3.119 -1.712 -0.451
H -2.369 4.028 -1.767
H -1.098 3.908 0.312
H 0.050 -0.733 0.706
C 4.111 -0.789 0.152
C -0.335 1.916 0.148
H 2.466 -3.532 -3.226
C 2.340 -3.112 -2.238
H -1.963 2.033 1.527
H 0.019 1.235 -0.633
O 5.163 -0.550 -0.652
C -1.130 -2.390 0.943
N -0.105 -3.247 0.544
C 3.296 -2.242 -1.727
H 2.223 0.985 1.745
N 1.215 0.989 1.665
H 1.910 -1.664 1.314
C -3.231 2.281 -0.799
C -2.048 3.042 -1.426
H -0.014 3.679 -1.050
H -1.728 2.494 -2.316
H -3.615 -0.959 0.354
C -1.559 1.314 0.803
C -0.832 3.216 -0.496
C -2.638 1.013 -0.233
H 4.168 -1.978 -2.305
H 5.734 0.058 -0.167
H -3.912 0.409 1.455

Rotational constants (GHz): 0.347, 0.187, 0.148

**NN[C@@H]1CCC[C@@H]2C[C@H](NC(=O)Nc3cccc(C(=O)O)c3)[C@H]21, C16H22N4O3**

45
NN[C@@H]1CCC[C@@H]2C[C@H](NC(=O)Nc3cccc(C(=O)O)c3)[C@H]21 C16H22N4O3
N 1.892 0.460 0.525
H -0.441 -2.465 -1.356
H -0.496 0.529 0.113
H 3.797 -1.119 -0.452
N -1.509 -1.215 0.558
N -0.816 -2.457 0.727
H -4.470 2.668 -0.365
H 0.873 -4.402 0.593
H 3.462 -0.407 -2.054
H -2.363 -1.349 0.023
C 2.761 -3.707 -1.467
H 3.398 -3.972 -2.312
C 1.727 -0.452 -0.579
C -3.363 4.179 0.681
O -3.005 6.582 1.927
C 0.466 -4.183 -0.398
C 0.065 -2.700 -0.406
C 1.367 -1.940 -0.333
H 1.083 -0.009 -1.340
H -2.556 1.134 -0.564
C -1.890 5.818 1.877
H 2.827 0.577 0.875
C -2.114 4.517 1.196
C 3.040 -0.972 -1.226
C 2.279 -2.279 -1.512
O -0.844 6.185 2.346
C -1.185 2.415 0.477
C -1.024 3.651 1.105
C -3.514 2.949 0.052
H 1.875 -2.228 0.594
H -0.427 -4.803 -0.519
H 1.023 -4.485 -2.457
H -1.484 -3.217 0.793
H 1.749 -5.626 -1.346
H 3.334 -3.879 -0.552
H -0.073 3.937 1.522
O 1.554 2.497 1.453
H -1.778 -0.887 1.477
C -2.438 2.081 -0.053
H -4.190 4.865 0.768
N -0.168 1.467 0.322
C 1.116 1.560 0.812
C 1.492 -4.574 -1.473
H -2.741 7.389 2.386
H 1.708 -2.130 -2.436

Rotational constants (GHz): 0.650, 0.108, 0.097

**C#CCN[C@@H](C(=O)O)c1ccc(N)cc1, C11H12N2O2**

27
C#CCN[C@@H](C(=O)O)c1ccc(N)cc1 C11H12N2O2
C 2.338 -0.920 0.686
C -0.933 0.386 -2.263
C 1.597 -2.432 2.758
C -0.211 0.370 0.046
H 1.309 -3.036 3.582
H -2.810 -0.503 -3.797
H 0.379 0.446 2.091
N -2.666 -1.130 -3.023
C -1.152 -0.621 0.307
H -0.842 0.781 -3.267
C -1.881 -0.606 -1.996
O 1.374 3.108 0.604
C 1.943 -1.750 1.827
H -2.699 -1.883 -0.476
C -0.111 0.865 -1.254
H 3.401 -1.066 0.496
C 0.652 2.359 1.210
H 2.522 1.060 0.225
O -0.355 2.782 1.991
C -1.979 -1.106 -0.697
N 2.128 0.495 0.968
C 0.727 0.852 1.141
H -1.234 -1.026 1.307
H 1.788 -1.270 -0.196
H -3.532 -1.539 -2.716
H 0.612 1.639 -1.481
H -0.364 3.746 1.925

Rotational constants (GHz): 0.741, 0.455, 0.340